Computed isomers (gas phase, 298.15 K, ±1.2 kJ/mol)

**C6H4F6O2**

isomer,relative enthalpy (kJ/mol)
O=C1OC[C@H](C(F)(F)F)[C@H]1C(F)(F)F,0
O=C1OC[C@H](C(F)(F)F)[C@@H]1C(F)(F)F,18

**C12H18FN5O3S**

isomer,relative enthalpy (kJ/mol)
C[C@H]1[C@H](F)C[C@H]2[C@@H](NC(=O)c3nnns3)[C@H](O)NCC[C@]12O,0
C[C@H]1[C@H](F)C[C@H]2[C@@H](NC(=O)c3nnns3)[C@@H](O)NCC[C@@]12O,11
C[C@H]1[C@H](F)C[C@H]2[C@H](NC(=O)c3nnns3)[C@H](O)NCC[C@@]12O,15
C[C@H]1[C@H](F)C[C@H]2[C@@H](NC(=O)c3nnns3)[C@H](O)NCC[C@@]12O,20